Conformers, computed (isolated molecules, atoms numbered as in the SMILES, hydrogens last, ±0.004 eV)

**COC(=O)/N=C/C=C\c1ccccc1**

conformer  shape                                                                      relative energy (eV)
1          C1-O2-C3-O4 -1°; O2-C3-N5-C6 -155°; N5-C6-C7-C8 173°; C7-C8-C9-C10 144°    0.000
2          C1-O2-C3-O4 1°; O2-C3-N5-C6 164°; N5-C6-C7-C8 174°; C7-C8-C9-C10 142°      0.013
3          C1-O2-C3-O4 -1°; O2-C3-N5-C6 -151°; N5-C6-C7-C8 -172°; C7-C8-C9-C10 -141°  0.014

**COC(=O)/N=C\C=C\c1ccccc1**

conformer  shape                                                                     relative energy (eV)
1          C1-O2-C3-O4 -1°; O2-C3-N5-C6 110°; N5-C6-C7-C8 -178°; C7-C8-C9-C10 8°     0.000
2          C1-O2-C3-O4 -1°; O2-C3-N5-C6 106°; N5-C6-C7-C8 -178°; C7-C8-C9-C10 -177°  0.000
3          C1-O2-C3-O4 0°; O2-C3-N5-C6 -118°; N5-C6-C7-C8 179°; C7-C8-C9-C10 178°    0.002
4          C1-O2-C3-O4 0°; O2-C3-N5-C6 88°; N5-C6-C7-C8 30°; C7-C8-C9-C10 180°       0.144